Deprotonation enthalpies, calculated (gas phase, 298.15 K, from a machine-learned potential, ±0.02 eV):

O=C(NCC(F)(F)F)OCCO:

ion formed: atom; deprotonation enthalpy (eV)
O=C([N-]CC(F)(F)F)OCCO: N; 14.769
O=C(NCC(F)(F)F)OCC[O-]: O; 16.009

CC(C)C(=O)CCC(=O)CN:

CC(C)C(=O)C[CH-]C(=O)CN: C; 15.361
CC(C)C(=O)[CH-]CC(=O)CN: C; 15.402
C[C-](C)C(=O)CCC(=O)CN: C; 15.543
CC(C)C(=O)CCC(=O)[CH-]N: C; 15.717
CC(C)C(=O)CCC(=O)C[NH-]: N; 16.562

O=CCCc1cccc([N+](=O)[O-])c1:

O=C[CH-]Cc1cccc([N+](=O)[O-])c1: C; 15.165

C=CCC(N)CNC(C)=O:

C=CCC(N)C[N-]C(C)=O: N; 15.453
C=CCC(N)CNC([CH2-])=O: C; 16.232
C=CCC([NH-])CNC(C)=O: N; 16.367

C=CCC(=O)N=CCC(C)=O:

C=CCC(=O)N=C[CH-]C(C)=O: C; 14.099
C=C[CH-]C(=O)N=CCC(C)=O: C; 14.872
C=CCC(=O)N=CCC([CH2-])=O: C; 15.346

COC1CCN(S)CC1:

COC1CCN([S-])CC1: S; 15.250

NCc1cccc(NCF)c1:

NCc1cccc([N-]CF)c1: N; 15.398
[NH-]Cc1cccc(NCF)c1: N; 16.816

COC(=O)C(O)C(=O)OCC(C)=O:

COC(=O)[C-](O)C(=O)OCC(C)=O: C; 14.810
[CH2-]C(=O)COC(=O)C(O)C(=O)OC: C; 15.247
COC(=O)C(O)C(=O)O[CH-]C(C)=O: C; 15.285
COC(=O)C([O-])C(=O)OCC(C)=O: O; 15.319

O=[N+]([O-])c1ccc(O)o1:

O=[N+]([O-])c1ccc([O-])o1: O; 13.572